Bond dissociation enthalpies of FC(F)(F)C1CCSC1 (computed, gas phase, 298.15 K, ±2 kJ/mol)

bond: radicals formed, bond dissociation enthalpy (kJ/mol)
C-F: [F] + F[C](F)C1CCSC1, 533.2
C-C: F[C](F)F + [CH]1CCSC1, 412.1
C-H: FC(F)(F)[C]1CCSC1 + [H], 413.8
C-H: FC(F)(F)C1[CH]CSC1 + [H], 413.9
C-H: FC(F)(F)C1C[CH]SC1 + [H], 382.6
C-H: FC(F)(F)C1[CH]SCC1 + [H], 379.7